## Calculated tautomeric equilibria (gas phase, 298.15 K, machine-learned potential, ±0.4 kcal/mol)

{"tautomer_a": "C#CCC(=O)NCCl", "tautomer_b": "C#CC=C(O)NCCl", "delta_h_a_to_b_kcal_per_mol": 15.1, "delta_g_a_to_b_kcal_per_mol": 15.5, "b_at_equilibrium": "<1"}
{"tautomer_a": "C#CCC(=O)NCCl", "tautomer_b": "C#CCC(O)=NCCl", "delta_h_a_to_b_kcal_per_mol": 15.8, "delta_g_a_to_b_kcal_per_mol": 16.0, "b_at_equilibrium": "<1"}
{"tautomer_a": "C#CCC(=O)NCN", "tautomer_b": "C#CCC(O)=NCN", "delta_h_a_to_b_kcal_per_mol": 14.5, "delta_g_a_to_b_kcal_per_mol": 15.0, "b_at_equilibrium": "<1"}
{"tautomer_a": "C#CCC(=O)NCN", "tautomer_b": "C#CC=C(O)NCN", "delta_h_a_to_b_kcal_per_mol": 16.9, "delta_g_a_to_b_kcal_per_mol": 17.2, "b_at_equilibrium": "<1"}
{"tautomer_a": "C#CCC(=O)NCN(C)C", "tautomer_b": "C#CC=C(O)NCN(C)C", "delta_h_a_to_b_kcal_per_mol": 15.1, "delta_g_a_to_b_kcal_per_mol": 15.8, "b_at_equilibrium": "<1"}
{"tautomer_a": "C#CCC(=O)NCN(C)C", "tautomer_b": "C#CCC(O)=NCN(C)C", "delta_h_a_to_b_kcal_per_mol": 12.1, "delta_g_a_to_b_kcal_per_mol": 12.7, "b_at_equilibrium": "<1"}